Bond strengths, computed (gas phase, 298.15 K, ±2 kJ/mol)

**C=CCCC(C#N)C=C**

bond  radicals formed                            bond dissociation enthalpy (kJ/mol)
C-C   [CH2]CC=C + C=C[CH]C#N                     297.0
C-C   allyl radical ([CH2]C=C) + [CH2]C(C#N)C=C  322.8
C-H   C=CCC[C](C#N)C=C + hydrogen atom ([H])     335.5
C-H   C=C[CH]CC(C#N)C=C + hydrogen atom ([H])    361.0
C-C   C=CCC[CH]C#N + vinyl radical ([CH]=C)      385.4
C-H   C=CC[CH]C(C#N)C=C + hydrogen atom ([H])    421.3
C-C   vinyl radical ([CH]=C) + [CH2]CC(C#N)C=C   421.4
C-C   C=C[CH]CCC=C + [C]#N                       443.1
C-H   C=[C]CCC(C#N)C=C + hydrogen atom ([H])     451.4
C-H   C=[C]C(C#N)CCC=C + hydrogen atom ([H])     456.3
C-H   [CH]=CCCC(C#N)C=C + hydrogen atom ([H])    465.8
C-H   [CH]=CC(C#N)CCC=C + hydrogen atom ([H])    466.9

**C=CCCC(C)C=C**

bond  radicals formed                          bond dissociation enthalpy (kJ/mol)
C-C   [CH2]CC=C + C=C[CH]C                     310.4
C-C   allyl radical ([CH2]C=C) + [CH2]C(C)C=C  315.8
C-C   C=C[CH]CCC=C + methyl radical ([CH3])    316.1
C-H   C=CCC[C](C)C=C + hydrogen atom ([H])     349.7
C-H   C=C[CH]CC(C)C=C + hydrogen atom ([H])    358.5
C-C   C=CCC[CH]C + vinyl radical ([CH]=C)      416.0
C-H   C=CC[CH]C(C)C=C + hydrogen atom ([H])    416.3
C-C   vinyl radical ([CH]=C) + [CH2]CC(C)C=C   420.4
C-H   [CH2]C(C=C)CCC=C + hydrogen atom ([H])   428.5
C-H   C=[C]CCC(C)C=C + hydrogen atom ([H])     449.9
C-H   C=[C]C(C)CCC=C + hydrogen atom ([H])     450.8
C-H   [CH]=CC(C)CCC=C + hydrogen atom ([H])    465.2
C-H   [CH]=CCCC(C)C=C + hydrogen atom ([H])    466.1

**C=CCCC(C=C)CF**

bond  radicals formed                           bond dissociation enthalpy (kJ/mol)
C-C   allyl radical ([CH2]C=C) + [CH2]C(C=C)CF  316.7
C-C   [CH2]CC=C + C=C[CH]CF                     316.9
C-C   C=C[CH]CCC=C + [CH2]F                     325.0
C-H   C=CCC[C](C=C)CF + hydrogen atom ([H])     356.6
C-H   C=C[CH]CC(C=C)CF + hydrogen atom ([H])    360.3
C-H   C=CCCC([CH]F)C=C + hydrogen atom ([H])    417.9
C-H   C=CC[CH]C(C=C)CF + hydrogen atom ([H])    418.6
C-C   C=CCC[CH]CF + vinyl radical ([CH]=C)      419.2
C-C   vinyl radical ([CH]=C) + [CH2]CC(C=C)CF   421.0
C-H   C=[C]CCC(C=C)CF + hydrogen atom ([H])     451.1
C-H   C=[C]C(CF)CCC=C + hydrogen atom ([H])     451.9
C-H   [CH]=CCCC(C=C)CF + hydrogen atom ([H])    465.3
C-H   [CH]=CC(CF)CCC=C + hydrogen atom ([H])    466.4
C-F   [CH2]C(C=C)CCC=C + fluorine atom ([F])    476.2